Calculated conformers (gas phase, atoms numbered as in the SMILES, hydrogens last, ±0.4 kJ/mol):

O=C(O[C@@H]1CCC[C@H]2CCCCCC[C@@H]21)[C@H]1CN1:

| conformer | shape | energy above the lowest (kJ/mol) |
| --- | --- | --- |
| 1 | O1-C2-O3-C4 0°; C2-O3-C4-C5 -84°; O1-C2-C16-C17 -46°; O3 on C4 axial; C9 on C8 equatorial; C14 on C15 equatorial | 0.0 |
| 2 | O1-C2-O3-C4 -1°; C2-O3-C4-C5 -84°; O1-C2-C16-C17 134°; O3 on C4 axial; C9 on C8 equatorial; C14 on C15 equatorial | 5.5 |
| 3 | O1-C2-O3-C4 0°; C2-O3-C4-C5 -82°; O1-C2-C16-C17 -45° | 9.8 |
| 4 | O1-C2-O3-C4 2°; C2-O3-C4-C5 -136°; O1-C2-C16-C17 -46° | 10.3 |
| 5 | O1-C2-O3-C4 1°; C2-O3-C4-C5 -81°; O1-C2-C16-C17 -44° | 11.8 |

O=C(O)c1cc(C(=O)O)on1:

| conformer | shape | energy above the lowest (kJ/mol) |
| --- | --- | --- |
| 1 | O1-C2-O3-H12 0°; O1-C2-C4-C5 0°; C5-C6-C7-O8 -1°; C6-C7-O9-H14 180° | 0.0 |
| 2 | O1-C2-O3-H12 180°; O1-C2-C4-C5 0°; C5-C6-C7-O8 -1°; C6-C7-O9-H14 180°; hydrogen bond O3-H···N11 2.14 Å | 0.6 |
| 3 | O1-C2-O3-H12 0°; O1-C2-C4-C5 0°; C5-C6-C7-O8 180°; C6-C7-O9-H14 -180° | 0.9 |
| 4 | O1-C2-O3-H12 -180°; O1-C2-C4-C5 0°; C5-C6-C7-O8 -180°; C6-C7-O9-H14 -180°; hydrogen bond O3-H···N11 2.14 Å | 1.2 |
| 5 | O1-C2-O3-H12 0°; O1-C2-C4-C5 -179°; C5-C6-C7-O8 0°; C6-C7-O9-H14 -180° | 4.6 |

O=[N+]([O-])[C@@H](F)Cc1ccc(Cl)cc1:

| conformer | shape | energy above the lowest (kJ/mol) |
| --- | --- | --- |
| 1 | O1-N2-C4-F5 -8°; N2-C4-C6-C7 -56°; C4-C6-C7-C8 96° | 0.0 |
| 2 | O1-N2-C4-F5 161°; N2-C4-C6-C7 174°; C4-C6-C7-C8 85° | 1.2 |
| 3 | O1-N2-C4-F5 129°; N2-C4-C6-C7 61°; C4-C6-C7-C8 89° | 2.0 |

CC(=O)OCOC(=S)CC(F)F:

| conformer | shape | energy above the lowest (kJ/mol) |
| --- | --- | --- |
| 1 | C1-C2-O4-C5 -178°; C2-O4-C5-O6 80°; O4-C5-O6-C7 -180°; C5-O6-C7-S8 -2°; O6-C7-C9-C10 115° | 0.0 |
| 2 | C1-C2-O4-C5 -177°; C2-O4-C5-O6 74°; O4-C5-O6-C7 77°; C5-O6-C7-S8 7°; O6-C7-C9-C10 56° | 0.2 |
| 3 | C1-C2-O4-C5 -180°; C2-O4-C5-O6 81°; O4-C5-O6-C7 180°; C5-O6-C7-S8 -2°; O6-C7-C9-C10 53° | 1.6 |
| 4 | C1-C2-O4-C5 -179°; C2-O4-C5-O6 -77°; O4-C5-O6-C7 180°; C5-O6-C7-S8 4°; O6-C7-C9-C10 65° | 1.8 |
| 5 | C1-C2-O4-C5 180°; C2-O4-C5-O6 -79°; O4-C5-O6-C7 -81°; C5-O6-C7-S8 0°; O6-C7-C9-C10 53° | 2.5 |

O=C(Cc1cccs1)OC(=O)CC1CCC1:

| conformer | shape | energy above the lowest (kJ/mol) |
| --- | --- | --- |
| 1 | O1-C2-C3-C4 128°; C2-C3-C4-C5 -71°; O1-C2-O9-C10 139°; C2-O9-C10-O11 -17°; O9-C10-C12-C13 173° | 0.0 |
| 2 | O1-C2-C3-C4 130°; C2-C3-C4-C5 -68°; O1-C2-O9-C10 141°; C2-O9-C10-O11 -21°; O9-C10-C12-C13 175° | 0.0 |
| 3 | O1-C2-C3-C4 140°; C2-C3-C4-C5 112°; O1-C2-O9-C10 139°; C2-O9-C10-O11 -24°; O9-C10-C12-C13 173° | 0.9 |
| 4 | O1-C2-C3-C4 -107°; C2-C3-C4-C5 -111°; O1-C2-O9-C10 10°; C2-O9-C10-O11 -116°; O9-C10-C12-C13 -173° | 3.0 |
| 5 | O1-C2-C3-C4 -127°; C2-C3-C4-C5 61°; O1-C2-O9-C10 65°; C2-O9-C10-O11 5°; O9-C10-C12-C13 -144° | 4.1 |

COC(=O)[C@@H](Cl)CCP(C)C:

| conformer | shape | energy above the lowest (kJ/mol) |
| --- | --- | --- |
| 1 | C1-O2-C3-O4 -3°; O2-C3-C5-Cl6 96°; C3-C5-C7-C8 78°; C5-C7-C8-P9 -60°; C7-C8-P9-C10 -174° | 0.0 |
| 2 | C1-O2-C3-O4 3°; O2-C3-C5-Cl6 83°; C3-C5-C7-C8 66°; C5-C7-C8-P9 63°; C7-C8-P9-C10 177° | 1.9 |
| 3 | C1-O2-C3-O4 3°; O2-C3-C5-Cl6 76°; C3-C5-C7-C8 175°; C5-C7-C8-P9 -67°; C7-C8-P9-C10 -79° | 2.5 |
| 4 | C1-O2-C3-O4 -1°; O2-C3-C5-Cl6 -69°; C3-C5-C7-C8 58°; C5-C7-C8-P9 178°; C7-C8-P9-C10 76° | 2.6 |
| 5 | C1-O2-C3-O4 3°; O2-C3-C5-Cl6 85°; C3-C5-C7-C8 178°; C5-C7-C8-P9 -176°; C7-C8-P9-C10 -75° | 3.0 |